## Electron affinities of radicals (calculated, isolated molecules, 298.15 K, ±3 kJ/mol)

radical	anion	electron affinity (kJ/mol)
CSc1cc([N]O)cc(C(=O)Nc2cocn2)c1	CSc1cc([N-]O)cc(C(=O)Nc2cocn2)c1	189
CSc1cc(N[O])cc(C(=O)Nc2cocn2)c1	CSc1cc(N[O-])cc(C(=O)Nc2cocn2)c1	156
CSc1cc(NO)cc(C(=O)[N]c2cocn2)c1	CSc1cc(NO)cc(C(=O)[N-]c2cocn2)c1	301